Bond dissociation enthalpies (computed, gas phase, 298.15 K, some bonds left out, from a machine-learned potential, ±0.4 kcal/mol)

**CC(C)=N**

{"bond": "C-C", "radicals_formed": "[CH3] (methyl radical) + C[C]=N", "bond_dissociation_enthalpy_kcal_per_mol": 88.7}
{"bond": "N-H", "radicals_formed": "CC(C)=[N] + [H] (hydrogen atom)", "bond_dissociation_enthalpy_kcal_per_mol": 90.2}
{"bond": "C-H", "radicals_formed": "[CH2]C(C)=N + [H] (hydrogen atom)", "bond_dissociation_enthalpy_kcal_per_mol": 93.5}

**C=CN1CCN(O)CC1**

{"bond": "N-O", "radicals_formed": "C=CN1CC[N]CC1 + [OH] (hydroxyl radical)", "bond_dissociation_enthalpy_kcal_per_mol": 63.7}
{"bond": "O-H", "radicals_formed": "C=CN1CCN([O])CC1 + [H] (hydrogen atom)", "bond_dissociation_enthalpy_kcal_per_mol": 75.7}
{"bond": "C-H", "radicals_formed": "C=CN1[CH]CN(O)CC1 + [H] (hydrogen atom)", "bond_dissociation_enthalpy_kcal_per_mol": 92.8}
{"bond": "C-H", "radicals_formed": "C=CN1C[CH]N(O)CC1 + [H] (hydrogen atom)", "bond_dissociation_enthalpy_kcal_per_mol": 96.4}
{"bond": "C-N", "radicals_formed": "[CH]=C (vinyl radical) + ON1CC[N]CC1", "bond_dissociation_enthalpy_kcal_per_mol": 96.7}
{"bond": "C-H", "radicals_formed": "C=[C]N1CCN(O)CC1 + [H] (hydrogen atom)", "bond_dissociation_enthalpy_kcal_per_mol": 107.4}
{"bond": "C-H", "radicals_formed": "[CH]=CN1CCN(O)CC1 + [H] (hydrogen atom)", "bond_dissociation_enthalpy_kcal_per_mol": 112.4}

**O=COCCCCl**

{"bond": "C-Cl", "radicals_formed": "[CH2]CCOC=O + [Cl] (chlorine atom)", "bond_dissociation_enthalpy_kcal_per_mol": 85.2}
{"bond": "C-C", "radicals_formed": "[CH2]OC=O + [CH2]CCl", "bond_dissociation_enthalpy_kcal_per_mol": 89.6}
{"bond": "C-C", "radicals_formed": "[CH2]COC=O + [CH2]Cl", "bond_dissociation_enthalpy_kcal_per_mol": 89.7}
{"bond": "C-O", "radicals_formed": "[O]C=O + [CH2]CCCl", "bond_dissociation_enthalpy_kcal_per_mol": 92.4}
{"bond": "C-H", "radicals_formed": "O=COCC[CH]Cl + [H] (hydrogen atom)", "bond_dissociation_enthalpy_kcal_per_mol": 98.1}
{"bond": "C-H", "radicals_formed": "O=CO[CH]CCCl + [H] (hydrogen atom)", "bond_dissociation_enthalpy_kcal_per_mol": 98.7}
{"bond": "C-H", "radicals_formed": "O=[C]OCCCCl + [H] (hydrogen atom)", "bond_dissociation_enthalpy_kcal_per_mol": 99.0}
{"bond": "C-O", "radicals_formed": "[CH]=O (formyl radical) + [O]CCCCl", "bond_dissociation_enthalpy_kcal_per_mol": 99.7}
{"bond": "C-H", "radicals_formed": "O=COC[CH]CCl + [H] (hydrogen atom)", "bond_dissociation_enthalpy_kcal_per_mol": 99.8}

**NCC1CCN(C=O)C1**

{"bond": "C-C", "radicals_formed": "[CH2]N + O=CN1C[CH]CC1", "bond_dissociation_enthalpy_kcal_per_mol": 81.5}
{"bond": "C-N", "radicals_formed": "[NH2] (amino radical) + [CH2]C1CCN(C=O)C1", "bond_dissociation_enthalpy_kcal_per_mol": 85.9}
{"bond": "C-H", "radicals_formed": "NCC1[CH]N(C=O)CC1 + [H] (hydrogen atom)", "bond_dissociation_enthalpy_kcal_per_mol": 90.9}
{"bond": "C-H", "radicals_formed": "NCC1C[CH]N(C=O)C1 + [H] (hydrogen atom)", "bond_dissociation_enthalpy_kcal_per_mol": 91.4}
{"bond": "C-H", "radicals_formed": "N[CH]C1CCN(C=O)C1 + [H] (hydrogen atom)", "bond_dissociation_enthalpy_kcal_per_mol": 92.2}
{"bond": "C-N", "radicals_formed": "NCC1CC[N]C1 + [CH]=O (formyl radical)", "bond_dissociation_enthalpy_kcal_per_mol": 92.7}
{"bond": "C-H", "radicals_formed": "NCC1CCN([C]=O)C1 + [H] (hydrogen atom)", "bond_dissociation_enthalpy_kcal_per_mol": 94.0}
{"bond": "C-H", "radicals_formed": "NC[C]1CCN(C=O)C1 + [H] (hydrogen atom)", "bond_dissociation_enthalpy_kcal_per_mol": 97.7}
{"bond": "C-H", "radicals_formed": "NCC1[CH]CN(C=O)C1 + [H] (hydrogen atom)", "bond_dissociation_enthalpy_kcal_per_mol": 99.4}
{"bond": "N-H", "radicals_formed": "[NH]CC1CCN(C=O)C1 + [H] (hydrogen atom)", "bond_dissociation_enthalpy_kcal_per_mol": 99.8}

**CCCSCC(=O)O**

{"bond": "C-S", "radicals_formed": "CCC[S] + [CH2]C(=O)O", "bond_dissociation_enthalpy_kcal_per_mol": 68.6}
{"bond": "C-S", "radicals_formed": "[CH2]CC + O=C(O)C[S]", "bond_dissociation_enthalpy_kcal_per_mol": 75.6}
{"bond": "C-C", "radicals_formed": "[CH2]C (ethyl radical) + [CH2]SCC(=O)O", "bond_dissociation_enthalpy_kcal_per_mol": 82.7}
{"bond": "C-C", "radicals_formed": "[CH2]SCCC + O=[C]O", "bond_dissociation_enthalpy_kcal_per_mol": 83.8}
{"bond": "C-H", "radicals_formed": "CCCS[CH]C(=O)O + [H] (hydrogen atom)", "bond_dissociation_enthalpy_kcal_per_mol": 84.9}
{"bond": "C-C", "radicals_formed": "[CH3] (methyl radical) + [CH2]CSCC(=O)O", "bond_dissociation_enthalpy_kcal_per_mol": 88.5}
{"bond": "C-H", "radicals_formed": "CC[CH]SCC(=O)O + [H] (hydrogen atom)", "bond_dissociation_enthalpy_kcal_per_mol": 94.4}
{"bond": "C-H", "radicals_formed": "C[CH]CSCC(=O)O + [H] (hydrogen atom)", "bond_dissociation_enthalpy_kcal_per_mol": 98.5}
{"bond": "C-H", "radicals_formed": "[CH2]CCSCC(=O)O + [H] (hydrogen atom)", "bond_dissociation_enthalpy_kcal_per_mol": 101.8}
{"bond": "C-O", "radicals_formed": "CCCSC[C]=O + [OH] (hydroxyl radical)", "bond_dissociation_enthalpy_kcal_per_mol": 108.9}

**CCC(CC=O)C(C)C**

{"bond": "C-C", "radicals_formed": "CC[CH]C(C)C + [CH2]C=O", "bond_dissociation_enthalpy_kcal_per_mol": 80.0}
{"bond": "C-C", "radicals_formed": "[CH2]C(CC)C(C)C + [CH]=O (formyl radical)", "bond_dissociation_enthalpy_kcal_per_mol": 83.0}
{"bond": "C-C", "radicals_formed": "CC[CH]CC=O + C[CH]C (isopropyl radical)", "bond_dissociation_enthalpy_kcal_per_mol": 84.3}
{"bond": "C-C", "radicals_formed": "[CH2]C (ethyl radical) + CC(C)[CH]CC=O", "bond_dissociation_enthalpy_kcal_per_mol": 85.9}
{"bond": "C-C", "radicals_formed": "C[CH]C(CC)CC=O + [CH3] (methyl radical)", "bond_dissociation_enthalpy_kcal_per_mol": 86.6}
{"bond": "C-C", "radicals_formed": "[CH3] (methyl radical) + [CH2]C(CC=O)C(C)C", "bond_dissociation_enthalpy_kcal_per_mol": 88.8}
{"bond": "C-H", "radicals_formed": "CCC(C[C]=O)C(C)C + [H] (hydrogen atom)", "bond_dissociation_enthalpy_kcal_per_mol": 89.0}
{"bond": "C-H", "radicals_formed": "CCC([CH]C=O)C(C)C + [H] (hydrogen atom)", "bond_dissociation_enthalpy_kcal_per_mol": 89.3}
{"bond": "C-H", "radicals_formed": "CCC(CC=O)[C](C)C + [H] (hydrogen atom)", "bond_dissociation_enthalpy_kcal_per_mol": 95.3}
{"bond": "C-H", "radicals_formed": "CC[C](CC=O)C(C)C + [H] (hydrogen atom)", "bond_dissociation_enthalpy_kcal_per_mol": 96.6}
{"bond": "C-H", "radicals_formed": "C[CH]C(CC=O)C(C)C + [H] (hydrogen atom)", "bond_dissociation_enthalpy_kcal_per_mol": 97.9}
{"bond": "C-H", "radicals_formed": "[CH2]CC(CC=O)C(C)C + [H] (hydrogen atom)", "bond_dissociation_enthalpy_kcal_per_mol": 100.7}
{"bond": "C-H", "radicals_formed": "[CH2]C(C)C(CC)CC=O + [H] (hydrogen atom)", "bond_dissociation_enthalpy_kcal_per_mol": 101.3}

**C#CC=CBr**

{"bond": "C-Br", "radicals_formed": "[CH]=CC#C + [Br] (bromine atom)", "bond_dissociation_enthalpy_kcal_per_mol": 81.8}
{"bond": "C-H", "radicals_formed": "C#C[C]=CBr + [H] (hydrogen atom)", "bond_dissociation_enthalpy_kcal_per_mol": 100.6}
{"bond": "C-H", "radicals_formed": "C#CC=[C]Br + [H] (hydrogen atom)", "bond_dissociation_enthalpy_kcal_per_mol": 109.8}
{"bond": "C-H", "radicals_formed": "[C]#CC=CBr + [H] (hydrogen atom)", "bond_dissociation_enthalpy_kcal_per_mol": 131.0}
{"bond": "C-C", "radicals_formed": "[C]#C + [CH]=CBr", "bond_dissociation_enthalpy_kcal_per_mol": 136.5}

**C=CCC(Br)OC**

{"bond": "C-Br", "radicals_formed": "C=CC[CH]OC + [Br] (bromine atom)", "bond_dissociation_enthalpy_kcal_per_mol": 70.8}
{"bond": "C-C", "radicals_formed": "[CH2]C=C (allyl radical) + CO[CH]Br", "bond_dissociation_enthalpy_kcal_per_mol": 75.1}
{"bond": "C-O", "radicals_formed": "C=CCC([O])Br + [CH3] (methyl radical)", "bond_dissociation_enthalpy_kcal_per_mol": 85.3}
{"bond": "C-H", "radicals_formed": "C=C[CH]C(Br)OC + [H] (hydrogen atom)", "bond_dissociation_enthalpy_kcal_per_mol": 86.1}
{"bond": "C-O", "radicals_formed": "C=CC[CH]Br + C[O] (methoxy radical)", "bond_dissociation_enthalpy_kcal_per_mol": 89.4}
{"bond": "C-H", "radicals_formed": "C=CC[C](Br)OC + [H] (hydrogen atom)", "bond_dissociation_enthalpy_kcal_per_mol": 96.8}
{"bond": "C-H", "radicals_formed": "[CH2]OC(Br)CC=C + [H] (hydrogen atom)", "bond_dissociation_enthalpy_kcal_per_mol": 98.7}
{"bond": "C-C", "radicals_formed": "[CH]=C (vinyl radical) + [CH2]C(Br)OC", "bond_dissociation_enthalpy_kcal_per_mol": 98.7}
{"bond": "C-H", "radicals_formed": "C=[C]CC(Br)OC + [H] (hydrogen atom)", "bond_dissociation_enthalpy_kcal_per_mol": 108.7}
{"bond": "C-H", "radicals_formed": "[CH]=CCC(Br)OC + [H] (hydrogen atom)", "bond_dissociation_enthalpy_kcal_per_mol": 111.4}